## Computed electron affinities of radicals (gas phase, 298.15 K, ±2 kJ/mol)

radical: anion; electron affinity (kJ/mol)
- [NH]c1ccc2c(O)c[nH]c2c1: [NH-]c1ccc2c(O)c[nH]c2c1; 147
- Nc1ccc2c([O])c[nH]c2c1: Nc1ccc2c([O-])c[nH]c2c1; 138
- Nc1ccc2c(c1)[N]C=C2O: Nc1ccc2c(O)c[n-]c2c1; 181
- N#Cc1oc([NH])cc1CN: N#Cc1oc([NH-])cc1CN; 218
- N#Cc1oc(N)cc1C[NH]: N#Cc1oc(N)cc1C[NH-]; 125
- O=S(=O)([C]1CCOC1)c1ccccn1: O=S(=O)(c1ccccn1)[C-]1CCOC1; 215
- O=C([CH]CF)SCO: O=C([CH-]CF)SCO; 269